## Effects of one substituent (calculated, gas phase, 298.15 K, ±0.5 kcal/mol)

### Bond dissociation enthalpy

| substituent | molecule | product | bond dissociation enthalpy (kcal/mol) |
| --- | --- | --- | --- |
| H | aniline (Nc1ccccc1) | Nc1c[c]ccc1 + [H] | 112.4 |
| 2-oxopropyl | CC(=O)Cc1ccc(N)cc1 | CC(=O)Cc1[c]cc(N)cc1 + [H] | 112.4 |
| 2-thienyl | 2-(4-aminophenyl)thiophene (Nc1ccc(-c2cccs2)cc1) | Nc1c[c]c(-c2cccs2)cc1 + [H] | 112.5 |
| 2-furyl | 2-(4-aminophenyl)furan (Nc1ccc(-c2ccco2)cc1) | Nc1c[c]c(-c2ccco2)cc1 + [H] | 112.6 |
| propargyl | C#CCc1ccc(N)cc1 | C#CCc1[c]cc(N)cc1 + [H] | 112.7 |
| cyanomethyl | N#CCc1ccc(N)cc1 | N#CCc1[c]cc(N)cc1 + [H] | 112.9 |
| mercapto | Nc1ccc(S)cc1 | Nc1c[c]c(S)cc1 + [H] | 113.2 |
| formyl | Nc1ccc(C=O)cc1 | Nc1c[c]c(C=O)cc1 + [H] | 113.2 |

| substituent | molecule | product | bond dissociation enthalpy (kcal/mol) |
| --- | --- | --- | --- |
| methoxy | COc1ccccc1C=O | COc1c[c]ccc1C=O + [H] | 112.4 |
| aminomethyl | NCc1ccccc1C=O | NCc1c[c]ccc1C=O + [H] | 112.6 |
| ethyl | CCc1ccccc1C=O | CCc1c[c]ccc1C=O + [H] | 112.6 |
| methyl | Cc1ccccc1C=O | Cc1c[c]ccc1C=O + [H] | 112.6 |
| formyl | O=Cc1ccccc1C=O | O=Cc1c[c]ccc1C=O + [H] | 112.9 |
| fluoro | O=Cc1ccccc1F | O=Cc1cc[c]cc1F + [H] | 113.1 |
| carboxy | O=Cc1ccccc1C(=O)O | O=Cc1cc[c]cc1C(=O)O + [H] | 113.2 |
| cyano | N#Cc1ccccc1C=O | N#Cc1c[c]ccc1C=O + [H] | 113.6 |

### Deprotonation enthalpy

| substituent | molecule | product | deprotonation enthalpy (kcal/mol) |
| --- | --- | --- | --- |
| fluoro | CSN1CCC(F)CC1=O | CSN1CCC(F)[CH-]C1=O | 356.6 |
| trifluoromethyl | CSN1CCC(C(F)(F)F)CC1=O | CSN1CCC(C(F)(F)F)[CH-]C1=O | 358.9 |
| methoxy | COC1CCN(SC)C(=O)C1 | COC1[CH-]C(=O)N(SC)CC1 | 361.5 |
| methoxycarbonyl | COC(=O)C1CCN(SC)C(=O)C1 | COC(=O)C1[CH-]C(=O)N(SC)CC1 | 364.2 |
| hydroxymethyl | CSN1CCC(CO)CC1=O | CSN1CCC(CO)[CH-]C1=O | 364.7 |
| dimethylamino | CSN1CCC(N(C)C)CC1=O | CSN1CCC(N(C)C)[CH-]C1=O | 364.9 |
| cyclopropyl | CSN1CCC(C2CC2)CC1=O | CSN1CCC(C2CC2)[CH-]C1=O | 367.2 |
| ethyl | CCC1CCN(SC)C(=O)C1 | CCC1[CH-]C(=O)N(SC)CC1 | 367.8 |